Isomers of C14H22N4O2Si, calculated (isolated molecules, 298.15 K, ±1.3 kJ/mol)

isomer: enthalpy above the lowest of these (kJ/mol)
- C[Si](C)(C)/C(=N\O)c1cncc(CC(=O)[C@H]2CCNC2)n1: 0
- C[Si](C)(C)/C(=N/O)c1cncc(CC(=O)[C@H]2CCNC2)n1: 3